**Calculated molecules in contact (isolated molecules, best geometry found, against the relaxed molecules far apart, from a machine-learned potential, ±0.4 kJ/mol)**

pair: interaction energy (kJ/mol)
- O=CC[P@@H]O with tetrahydrofuran, C1CCOC1: -10.6
- CC(=O)[C@@H](N)O with dimethyl sulfide, CSC: -13.5
- ClCC[C@@H]1CO1 with fluoromethane, CF: -15.2
- C/N=C(/C)S with dimethyl sulfide, CSC: -19.1
- C=NC[C@@H]1CO1 with pyrrole, c1cc[nH]c1: -33.2
- OCC#CCl with acetone, CC(C)=O: -38.3

23
O=CC[P@@H]O and C1CCOC1, interaction energy -10.6 kJ/mol
O -0.40 -1.96 0.07
C -0.60 -1.24 -0.88
C 0.43 -0.93 -1.92
P 0.07 -1.82 -3.50
O -1.10 -0.83 -4.10
H -1.59 -0.78 -1.04
H 1.41 -1.26 -1.57
H 0.44 0.14 -2.12
H 1.18 -1.26 -4.18
H -1.83 -1.35 -4.44
C -0.38 0.43 2.64
C 1.01 1.04 2.44
C 1.15 0.96 0.93
O -0.16 1.17 0.40
C -1.13 1.02 1.45
H -0.84 0.68 3.59
H -0.33 -0.65 2.54
H 1.02 2.08 2.78
H 1.80 0.50 2.96
H 1.81 1.72 0.51
H 1.51 -0.03 0.63
H -1.54 2.00 1.69
H -1.93 0.37 1.10

22
CC(=O)[C@@H](N)O and CSC, interaction energy -13.5 kJ/mol
C -0.93 1.32 -1.51
C 0.14 0.32 -1.17
O -0.01 -0.87 -1.29
C 1.48 0.91 -0.69
N 2.49 -0.10 -0.72
O 1.84 2.01 -1.52
H -1.88 0.81 -1.61
H -0.67 1.81 -2.44
H -0.98 2.09 -0.74
H 1.30 1.33 0.30
H 3.10 -0.08 0.08
H 2.06 -1.02 -0.80
H 2.45 1.64 -2.16
C 0.08 -1.45 2.05
S -0.99 -0.01 1.98
C -2.38 -0.77 1.13
H -0.39 -2.25 2.64
H 1.00 -1.15 2.54
H 0.30 -1.81 1.05
H -3.13 0.01 0.97
H -2.07 -1.16 0.16
H -2.81 -1.56 1.73

18
ClCC[C@@H]1CO1 and CF, interaction energy -15.2 kJ/mol
Cl -1.80 2.34 -0.59
C -0.03 2.35 -0.88
C 0.72 1.77 0.30
C 0.44 0.31 0.48
C 1.49 -0.64 0.82
O 1.00 -0.54 -0.53
H 0.14 1.77 -1.78
H 0.24 3.39 -1.06
H 1.79 1.90 0.10
H 0.47 2.32 1.21
H -0.58 0.05 0.75
H 2.50 -0.28 0.95
H 1.23 -1.56 1.32
C -1.54 -2.65 -0.29
F -1.21 -2.40 1.04
H -1.61 -3.73 -0.43
H -2.50 -2.18 -0.49
H -0.76 -2.22 -0.92